Calculated positions (Å), a relaxed molecule. Atoms in the order of the SMILES, hydrogens last

atom	x (Å)	y (Å)	z (Å)
C1	-2.748	-2.080	1.286
C2	-1.671	-1.382	0.944
O3	-1.580	-0.044	1.224
C4	-0.340	0.553	0.893
C5	0.780	-0.065	1.675
C6	1.927	-0.489	1.153
C7	3.019	-1.090	1.976
C8	3.460	-2.432	1.449
O9	3.113	-2.934	0.414
O10	4.332	-3.022	2.293
O11	-0.050	0.450	-0.471
C12	-0.756	1.246	-1.339
C13	-0.248	1.303	-2.635
C14	-0.883	2.083	-3.589
C15	-2.024	2.810	-3.259
C16	-2.525	2.739	-1.968
C17	-1.903	1.954	-0.998
H18	-3.578	-1.620	1.800
H19	-2.797	-3.128	1.037
H20	-0.828	-1.810	0.419
H21	-0.475	1.601	1.169
H22	0.583	-0.153	2.737
H23	2.095	-0.409	0.089
H24	3.906	-0.451	1.974
H25	2.725	-1.207	3.019
H26	4.577	-3.862	1.886
H27	0.641	0.735	-2.871
H28	-0.483	2.125	-4.592
H29	-2.518	3.418	-4.002
H30	-3.418	3.287	-1.702
H31	-2.330	1.875	-0.009

Bonds of each atom but hydrogen, with their lengths:
C1: C2 1.328, H18 1.079, H19 1.078
C2: C1 1.328, O3 1.370, H20 1.081
O3: C2 1.370, C4 1.415
C4: O3 1.415, C5 1.499, O11 1.398, H21 1.092
C5: C4 1.499, C6 1.330, H22 1.084
C6: C5 1.330, C7 1.494, H23 1.080
C7: C6 1.494, C8 1.508, H24 1.093, H25 1.090
C8: C7 1.508, O9 1.202, O10 1.349
O9: C8 1.202
O10: C8 1.349, H26 0.965
O11: C4 1.398, C12 1.373
C12: O11 1.373, C13 1.393, C17 1.390
C13: C12 1.393, C14 1.386, H27 1.081
C14: C13 1.386, C15 1.393, H28 1.081
C15: C14 1.393, C16 1.387, H29 1.080
C16: C15 1.387, C17 1.394, H30 1.081
C17: C12 1.390, C16 1.394, H31 1.080

Double bonds: C1=C2, C5=C6, C8=O9
Aromatic bonds: C12:C13, C12:C17, C13:C14, C14:C15, C15:C16, C16:C17

SMILES: C=CO[C@@H](/C=C/CC(=O)O)Oc1ccccc1